**Conformers (computed, isolated molecules, atoms numbered as in the SMILES, hydrogens last, from a machine-learned potential, ±0.004 eV)**

C#CC#C[C@H](Br)OC(=O)c1nnc[nH]1

{"conformer": "1", "shape": "C4-C5-O7-C8 -155°; C5-O7-C8-O9 2°; O7-C8-C10-N11 0°", "energy_above_the_lowest_ev": 0.000}
{"conformer": "2", "shape": "C4-C5-O7-C8 -154°; C5-O7-C8-O9 3°; O7-C8-C10-N11 -178°", "energy_above_the_lowest_ev": 0.051}
{"conformer": "3", "shape": "C4-C5-O7-C8 56°; C5-O7-C8-O9 1°; O7-C8-C10-N11 2°", "energy_above_the_lowest_ev": 0.071}

C#CC#C[C@H](O)c1nnc(NN)o1

{"conformer": "1", "shape": "C4-C5-O6-H16 -95°; C4-C5-C7-N8 111°; N9-C10-N11-N12 14°; C10-N11-N12-H18 30°; hydrogen bond O6-H···N8 2.24 Å", "energy_above_the_lowest_ev": 0.000}
{"conformer": "2", "shape": "C4-C5-O6-H16 -48°; C4-C5-C7-N8 -117°; N9-C10-N11-N12 -14°; C10-N11-N12-H18 85°", "energy_above_the_lowest_ev": 0.006}
{"conformer": "3", "shape": "C4-C5-O6-H16 173°; C4-C5-C7-N8 -132°; N9-C10-N11-N12 15°; C10-N11-N12-H18 30°", "energy_above_the_lowest_ev": 0.035}
{"conformer": "4", "shape": "C4-C5-O6-H16 172°; C4-C5-C7-N8 -136°; N9-C10-N11-N12 -150°; C10-N11-N12-H18 36°", "energy_above_the_lowest_ev": 0.112}